## Tautomeric equilibria, calculated (gas phase, 298.15 K, ±1.5 kJ/mol)

tautomer A: tautomer B; ΔH (A to B) (kJ/mol); ΔG (A to B) (kJ/mol)
S=C1CC=C(Br)N1: Sc1ccc(Br)[nH]1; -19.2; -20.3
S=C1CCC(Br)=N1: Sc1ccc(Br)[nH]1; -35.0; -34.4
SC1=NC(Br)=CC1: Sc1ccc(Br)[nH]1; -44.8; -45.3
SC1=CCC(Br)=N1: Sc1ccc(Br)[nH]1; -48.3; -46.0
NCC1=CCC(=S)C=C1: NCc1ccc(S)cc1; -99.0; -101.2
N=C1C=CC(S)=CC1: Nc1ccc(S)cc1; -112.5; -112.1
N=C1C=CC(=S)CC1: Nc1ccc(S)cc1; -98.2; -100.8
NC1=CCC(=S)C=C1: Nc1ccc(S)cc1; -105.2; -106.1
CC=C1C=CC(=S)O1: C=Cc1ccc(S)o1; 19.0; 17.9
C=CC1=CCC(=S)O1: C=Cc1ccc(S)o1; -17.6; -19.7
CC(=O)N=C1CC=CO1: 2-acetamidofuran, CC(=O)Nc1ccco1; -44.1; -46.6
CC(O)=Nc1ccco1: 2-acetamidofuran, CC(=O)Nc1ccco1; -29.9; -33.3
C=C(O)Nc1ccco1: 2-acetamidofuran, CC(=O)Nc1ccco1; -100.8; -101.4
C=C(O)N=C1CC=CO1: 2-acetamidofuran, CC(=O)Nc1ccco1; -119.1; -122.1
C=C(O)Oc1ccco1: 2-acetoxyfuran, CC(=O)Oc1ccco1; -103.2; -104.1